Isomers, calculated (gas phase, 298.15 K)

C9H11N2O2PS (±0.011 eV):

isomer	relative enthalpy (eV)
CP(C)[C@@]1(/C=N/O)c2cnsc2[C@@H]1C=O	0.000
CP(C)[C@@]1(/C=N/O)c2cnsc2[C@H]1C=O	0.033
CP(C)[C@@]1(/C=N\O)c2cnsc2[C@@H]1C=O	0.037
CP(C)[C@@]1(/C=N\O)c2cnsc2[C@H]1C=O	0.040

C8H10O (±0.008 eV):

isomer	relative enthalpy (eV)
C#C/C=C/[C@@H](O)C(=C)C	0.000
C#C/C=C\[C@@H](O)C(=C)C	0.007

C8H11NO2 (±0.009 eV):

isomer	relative enthalpy (eV)
OCC[C@@H]1N[C@H]1c1ccco1	0.000
OCC[C@@H]1N[C@@H]1c1ccco1	0.063

C6H8O2S (±0.018 eV):

isomer	relative enthalpy (eV)
C=C[C@@H]1C[C@@H](S)C(=O)O1	0.000
CC(=O)CC(=O)/C=C\S	0.160
CC(=O)/C=C/[C@@H](S)C=O	0.554
CS[C@@H](C=O)/C=C/C=O	0.844
COC(=O)C=C=CCS	1.150
CC(=O)OC=C=CCS	1.208
C#CCCC(=S)OCO	1.736
C#CCC(=S)OCCO	2.061
CC(=O)C#CC[S@@](C)=O	2.185
C[S@@](=O)CC=C=CC=O	2.258
C#CC/C=C/S(C)(=O)=O	2.305
OOCCc1cccs1	2.567

C6H12NO3PS (±0.02 eV):

isomer	relative enthalpy (eV)
CP(C)CC(=O)/N=C\S(C)(=O)=O	0.000
CP(C)/C=N\OC(=O)C[S@@](C)=O	1.353

C4H8ClNOS (±0.008 eV):

isomer	relative enthalpy (eV)
C[S@@](=O)[C@@H]1N[C@H]1CCl	0.000
C[S@@](=O)[C@H]1N[C@@H]1CCl	0.012
C[S@@](=O)[C@@H]1N[C@@H]1CCl	0.109
C[S@@](=O)[C@H]1N[C@H]1CCl	0.152